## Computed conformers (isolated molecules, atoms numbered as in the SMILES, hydrogens last, ±0.1 kcal/mol)

### CS(=O)(=O)[C@H]1CCN[C@@H](Cc2ccncc2)C1

| conformer | shape | relative energy (kcal/mol) |
| --- | --- | --- |
| 1 | C1-S2-C5-C6 -63°; N8-C9-C10-C11 -63°; C9-C10-C11-C12 101°; S2 on C5 equatorial; C10 on C9 equatorial | 0.00 |
| 2 | C1-S2-C5-C6 62°; N8-C9-C10-C11 -63°; C9-C10-C11-C12 99°; S2 on C5 equatorial; C10 on C9 equatorial | 0.09 |
| 3 | C1-S2-C5-C6 175°; N8-C9-C10-C11 -177°; C9-C10-C11-C12 -105°; S2 on C5 equatorial; C10 on C9 equatorial | 0.70 |
| 4 | C1-S2-C5-C6 62°; N8-C9-C10-C11 -175°; C9-C10-C11-C12 76°; S2 on C5 equatorial; C10 on C9 equatorial | 1.24 |
| 5 | C1-S2-C5-C6 -63°; N8-C9-C10-C11 -175°; C9-C10-C11-C12 -101°; S2 on C5 equatorial; C10 on C9 equatorial | 1.25 |

### CS(=O)(=O)[C@H]1CCN[C@@](/N=C/[C@H]2CCC[C@@H](Cl)N2)(C(=O)O)CC1

| conformer | shape | relative energy (kcal/mol) |
| --- | --- | --- |
| 1 | C1-S2-C5-C6 -69°; N8-C9-N10-C11 -11°; N10-C11-C12-C13 111°; N8-C9-C19-O20 31°; C9-C19-O21-H43 10°; C11 on C12 equatorial; Cl17 on C16 equatorial; hydrogen bond N8-H···O20 2.17 Å; hydrogen bond O21-H···N10 1.93 Å | 0.00 |
| 2 | C1-S2-C5-C6 -68°; N8-C9-N10-C11 127°; N10-C11-C12-C13 -105°; N8-C9-C19-O20 -178°; C9-C19-O21-H43 2°; C11 on C12 equatorial; Cl17 on C16 equatorial; hydrogen bond O21-H···N8 1.82 Å | 3.14 |
| 3 | C1-S2-C5-C6 71°; N8-C9-N10-C11 160°; N10-C11-C12-C13 -117°; N8-C9-C19-O20 162°; C9-C19-O21-H43 5°; hydrogen bond N18-H···N10 2.16 Å; hydrogen bond O21-H···N8 1.89 Å | 3.32 |
| 4 | C1-S2-C5-C6 59°; N8-C9-N10-C11 3°; N10-C11-C12-C13 117°; N8-C9-C19-O20 7°; C9-C19-O21-H43 -179°; C11 on C12 equatorial; Cl17 on C16 equatorial; hydrogen bond N8-H···O20 2.09 Å | 3.52 |

### CS(=O)(=O)[C@H]1CCN[C@@](/N=C/[C@@H]2CCC[C@@H](Cl)N2)(C(=O)O)CC1

| conformer | shape | relative energy (kcal/mol) |
| --- | --- | --- |
| 1 | C1-S2-C5-C6 56°; N8-C9-N10-C11 163°; N10-C11-C12-C13 138°; N8-C9-C19-O20 144°; C9-C19-O21-H43 -177°; C11 on C12 equatorial; Cl17 on C16 axial | 0.00 |
| 2 | C1-S2-C5-C6 58°; N8-C9-N10-C11 150°; N10-C11-C12-C13 -116°; N8-C9-C19-O20 133°; C9-C19-O21-H43 -180° | 4.73 |
| 3 | C1-S2-C5-C6 -69°; N8-C9-N10-C11 143°; N10-C11-C12-C13 -113°; N8-C9-C19-O20 -55°; C9-C19-O21-H43 -179° | 5.32 |
| 4 | C1-S2-C5-C6 179°; N8-C9-N10-C11 -15°; N10-C11-C12-C13 -12°; N8-C9-C19-O20 141°; C9-C19-O21-H43 -178°; C11 on C12 axial; Cl17 on C16 equatorial | 5.71 |
| 5 | C1-S2-C5-C6 58°; N8-C9-N10-C11 144°; N10-C11-C12-C13 -112°; N8-C9-C19-O20 -54°; C9-C19-O21-H43 -178° | 5.81 |

### CS(=O)(=O)[C@H]1CCN[C@H](S)[C@H]1O[C@H]1CCCc2n[nH]nc21

| conformer | shape | relative energy (kcal/mol) |
| --- | --- | --- |
| 1 | C1-S2-C5-C6 -45°; N8-C9-S10-H32 170°; C9-C11-O12-C13 -111°; C11-O12-C13-C14 69°; S2 on C5 equatorial; S10 on C9 axial; O12 on C11 axial | 0.00 |
| 2 | C1-S2-C5-C6 -172°; N8-C9-S10-H32 162°; C9-C11-O12-C13 -77°; C11-O12-C13-C14 178°; S2 on C5 equatorial; S10 on C9 axial; O12 on C11 axial | 0.56 |
| 3 | C1-S2-C5-C6 -172°; N8-C9-S10-H32 -58°; C9-C11-O12-C13 -80°; C11-O12-C13-C14 177°; S2 on C5 equatorial; S10 on C9 axial; O12 on C11 axial | 0.68 |
| 4 | C1-S2-C5-C6 -43°; N8-C9-S10-H32 167°; C9-C11-O12-C13 -108°; C11-O12-C13-C14 69°; S2 on C5 equatorial; S10 on C9 axial; O12 on C11 axial | 0.79 |
| 5 | C1-S2-C5-C6 79°; N8-C9-S10-H32 68°; C9-C11-O12-C13 -87°; C11-O12-C13-C14 178°; S2 on C5 equatorial; S10 on C9 axial; O12 on C11 axial | 0.86 |

### CS(=O)(=O)[C@H]1CCN[C@H](S)[C@@H]1O[C@H]1CCCc2n[nH]nc21

| conformer | shape | relative energy (kcal/mol) |
| --- | --- | --- |
| 1 | C1-S2-C5-C6 157°; N8-C9-S10-H32 -174°; C9-C11-O12-C13 81°; C11-O12-C13-C14 91°; S2 on C5 equatorial; S10 on C9 axial; O12 on C11 equatorial | 0.00 |
| 2 | C1-S2-C5-C6 42°; N8-C9-S10-H32 166°; C9-C11-O12-C13 89°; C11-O12-C13-C14 110°; S2 on C5 equatorial; S10 on C9 axial; O12 on C11 equatorial | 0.66 |
| 3 | C1-S2-C5-C6 52°; N8-C9-S10-H32 36°; C9-C11-O12-C13 125°; C11-O12-C13-C14 163°; S2 on C5 equatorial; S10 on C9 axial; O12 on C11 equatorial | 2.02 |
| 4 | C1-S2-C5-C6 -78°; N8-C9-S10-H32 169°; C9-C11-O12-C13 95°; C11-O12-C13-C14 138°; S2 on C5 equatorial; S10 on C9 axial; O12 on C11 equatorial | 2.29 |
| 5 | C1-S2-C5-C6 -62°; N8-C9-S10-H32 33°; C9-C11-O12-C13 125°; C11-O12-C13-C14 167°; S2 on C5 equatorial; S10 on C9 axial; O12 on C11 equatorial | 3.72 |

### CS(=O)(=O)[C@H]1CCN[C@@H](S)[C@H]1O[C@@H]1CCCc2n[nH]nc21

| conformer | shape | relative energy (kcal/mol) |
| --- | --- | --- |
| 1 | C1-S2-C5-C6 -44°; N8-C9-S10-H32 56°; C9-C11-O12-C13 -95°; C11-O12-C13-C14 -99°; S2 on C5 equatorial; S10 on C9 equatorial; O12 on C11 axial | 0.00 |
| 2 | C1-S2-C5-C6 76°; N8-C9-S10-H32 61°; C9-C11-O12-C13 -104°; C11-O12-C13-C14 -97°; S2 on C5 equatorial; S10 on C9 equatorial; O12 on C11 axial | 0.05 |
| 3 | C1-S2-C5-C6 -48°; N8-C9-S10-H32 48°; C9-C11-O12-C13 -94°; C11-O12-C13-C14 -39°; S2 on C5 equatorial; S10 on C9 equatorial; O12 on C11 axial | 2.43 |
| 4 | C1-S2-C5-C6 -176°; N8-C9-S10-H32 69°; C9-C11-O12-C13 -114°; C11-O12-C13-C14 65°; S2 on C5 axial; S10 on C9 axial; O12 on C11 equatorial | 3.37 |